## Isomers (calculated, isolated molecules, 298.15 K)

### C13H12N2 (±0.7 kcal/mol)

{"isomer": "C=Cc1cnc(Cc2ccccc2)cn1", "relative_enthalpy_kcal_per_mol": 0.0}
{"isomer": "c1ccc(-c2ncc(C3CC3)cn2)cc1", "relative_enthalpy_kcal_per_mol": 1.7}
{"isomer": "N#Cc1ccc([C@@H]2C=C[C@@H](N)C=C2)cc1", "relative_enthalpy_kcal_per_mol": 8.7}

### C9H6N8O6 (±0.3 kcal/mol)

{"isomer": "CC(=O)n1c(C(=O)Oc2nncnc2/C=N/O)nnc1[N+](=O)[O-]", "relative_enthalpy_kcal_per_mol": 0.0}
{"isomer": "CC(=O)n1c(C(=O)Oc2nncnc2/C=N\\O)nnc1[N+](=O)[O-]", "relative_enthalpy_kcal_per_mol": 3.7}

### C16H24N4O2S (±0.3 kcal/mol)

{"isomer": "O=S(=O)(N[C@H]1CC[C@]23CNCC[C@H]2CN[C@@H]3C1)c1ccccn1", "relative_enthalpy_kcal_per_mol": 0.0}
{"isomer": "O=S(=O)(N[C@H]1CC[C@]23CNCC[C@@H]2CN[C@@H]3C1)c1ccccn1", "relative_enthalpy_kcal_per_mol": 0.2}
{"isomer": "O=S(=O)(N[C@H]1CC[C@]23CNCC[C@H]2CN[C@H]3C1)c1ccccn1", "relative_enthalpy_kcal_per_mol": 0.3}
{"isomer": "O=S(=O)(N[C@H]1CC[C@]23CNCC[C@@H]2CN[C@H]3C1)c1ccccn1", "relative_enthalpy_kcal_per_mol": 21.6}

### C7H8OS2 (±0.5 kcal/mol)

{"isomer": "SCOc1cccc(S)c1", "relative_enthalpy_kcal_per_mol": 0.0}
{"isomer": "O/C(=C\\c1cccs1)CS", "relative_enthalpy_kcal_per_mol": 1.1}
{"isomer": "c1coc([C@H]2CSCS2)c1", "relative_enthalpy_kcal_per_mol": 5.7}
{"isomer": "C[S@](=O)/C=C/c1cccs1", "relative_enthalpy_kcal_per_mol": 21.0}

### C11H12N2O5 (±0.8 kcal/mol)

{"isomer": "COC(=O)c1cc(NC(C)=O)cc(OC(C)=O)n1", "relative_enthalpy_kcal_per_mol": 0.0}
{"isomer": "O=C(O)[C@H]1COC[C@@H](C(=O)Oc2ccnnc2)C1", "relative_enthalpy_kcal_per_mol": 41.5}
{"isomer": "CC(=O)OCNC(=O)Cc1ccc([N+](=O)[O-])cc1", "relative_enthalpy_kcal_per_mol": 61.8}
{"isomer": "CC(=O)C[C@H](Nc1ccc([N+](=O)[O-])cc1)C(=O)O", "relative_enthalpy_kcal_per_mol": 68.3}
{"isomer": "COC/C=N/OC(=O)Cc1ccc([N+](=O)[O-])cc1", "relative_enthalpy_kcal_per_mol": 131.4}

### C8H12O2S (±0.5 kcal/mol)

{"isomer": "COC(=O)CC(=S)C1CCC1", "relative_enthalpy_kcal_per_mol": 0.0}
{"isomer": "C[S@](=O)CC(=C=O)C1CCC1", "relative_enthalpy_kcal_per_mol": 30.1}

### C11H14O2S (±0.2 kcal/mol)

{"isomer": "C[S@](=O)c1cccc(/C=C\\CCO)c1", "relative_enthalpy_kcal_per_mol": 0.0}
{"isomer": "C[S@](=O)c1cccc(/C=C/CCO)c1", "relative_enthalpy_kcal_per_mol": 0.7}

### C14H13NO3 (±0.8 kcal/mol)

{"isomer": "COc1cc(OC(C)=O)nc(-c2ccccc2)c1", "relative_enthalpy_kcal_per_mol": 0.0}
{"isomer": "C=CCCC(=O)OC(=O)Cc1ccc(C#N)cc1", "relative_enthalpy_kcal_per_mol": 9.4}